A molecule relaxed and distorted, calculated positions (bohr). Atoms in the order of the SMILES, hydrogens last

# CO[SiH2]CCl

Relaxed:
12
positions
C 0.884 3.072 1.756
O -0.750 0.968 2.086
Si -0.284 -1.817 0.876
C -1.138 -1.939 -2.559
Cl 0.946 0.084 -4.315
H 0.460 4.042 -0.007
H 0.586 4.356 3.331
H 2.860 2.484 1.730
H -1.961 -3.571 2.238
H 2.395 -2.562 1.109
H -3.053 -1.282 -2.908
H -0.946 -3.833 -3.339

0.0069 hartree higher:
12
positions
C 0.892 3.125 1.698
O -0.747 0.925 2.100
Si -0.296 -1.824 0.823
C -1.200 -1.934 -2.524
Cl 0.904 0.173 -4.306
H 0.440 4.044 0.063
H 0.630 4.423 3.286
H 2.893 2.488 1.738
H -1.904 -3.629 2.265
H 2.395 -2.553 1.095
H -3.075 -1.244 -2.897
H -0.949 -3.758 -3.320